**Geometry (computed, gas phase, Å, at the energy minimum)**

11
CH5N3O2
O -0.52 -1.60 -1.27
N 0.62 -0.76 -1.22
H -1.32 -0.27 0.28
H -0.91 -1.39 -2.12
H -0.58 2.14 1.31
H 0.18 0.96 2.12
N -0.58 0.40 0.40
H 1.45 -1.34 -1.21
O 1.68 0.59 0.26
C 0.64 0.11 -0.12
N -0.65 1.17 1.58
SMILES: NNC(=O)NO

48
C15H25BFNO4S
H -1.45 0.27 -1.38
C -3.10 2.74 1.41
H 2.92 1.22 -2.79
H -2.73 -0.77 0.39
C 1.04 0.87 -1.75
H 4.63 0.60 -0.41
H -3.66 -2.89 3.09
H 0.20 -2.85 0.44
O -0.46 2.55 0.39
O -2.63 1.62 0.81
C 2.28 0.38 -2.55
B -1.31 1.51 0.32
C 2.25 0.12 -5.04
C 2.71 0.66 0.56
C 3.81 -0.08 -0.20
C 0.53 -0.09 -0.67
C 1.84 -0.26 -3.83
H 4.21 -0.90 0.40
C -1.12 -1.60 1.52
H -3.90 -2.22 1.47
H -0.89 3.30 0.82
C -1.70 -1.05 0.22
H -1.70 -1.89 -0.48
H 2.96 0.93 -5.16
H 0.77 0.64 1.32
F -1.02 -0.53 2.43
H 1.89 -0.37 -5.94
H -4.81 1.66 1.76
O -2.48 3.77 1.55
H 0.32 -2.99 2.18
C -3.28 -2.17 2.36
H 0.24 1.03 -2.48
H 3.08 0.82 1.58
C -0.97 0.15 -0.40
H -3.32 -1.17 2.79
H 2.59 1.66 0.14
C 1.34 -0.01 0.66
S 3.29 -0.89 -1.73
H 2.28 -1.93 0.93
O -1.94 -2.56 2.10
N -4.38 2.57 1.81
H 1.25 1.85 -1.32
C 1.46 -1.36 1.37
C 0.23 -2.27 1.37
H -4.81 3.30 2.34
H 1.13 -1.08 -3.73
H 0.63 -1.10 -1.07
H 1.75 -1.16 2.41
SMILES: C=C[C@H]1C[C@H]2[C@H](CCS1)CC[C@](F)(OC)C[C@H]2B(O)OC(N)=O

48
C15H25BFNO4S
H 2.60 -2.86 -4.27
C 2.52 -2.48 -3.26
O 2.41 -0.76 2.23
H 1.46 1.12 -3.57
O 1.91 -1.21 -3.37
H -0.42 0.31 2.30
H -0.55 2.13 -0.85
N 3.91 -0.94 3.85
H -2.91 3.23 -1.35
C 1.38 -1.16 -1.00
O 2.21 -2.43 3.76
S -2.57 3.02 0.95
H 2.15 -1.88 -0.70
C 1.18 0.85 -2.55
H -0.80 1.39 -3.14
H 0.51 -1.75 -1.29
F 3.24 -0.09 -1.93
C -3.12 2.40 -0.66
C -0.90 1.11 -1.05
H 1.91 -3.17 -2.67
C 1.00 -0.24 0.18
H 0.82 -2.58 2.59
H -4.20 2.25 -0.65
H 0.00 1.83 1.52
H -1.96 1.94 2.86
H 4.33 -1.40 4.64
C -4.45 0.62 1.84
B 1.27 -1.09 1.47
C -2.08 1.52 1.85
C -0.70 0.99 1.48
H -2.74 -0.54 2.20
H 1.55 1.63 -1.89
C -0.47 0.24 0.15
H 3.51 -2.40 -2.83
H -1.09 -0.66 0.15
C 1.91 -0.43 -2.22
C -3.13 0.45 1.96
H -2.74 0.98 -2.18
H -5.13 -0.21 1.99
H -0.66 -0.29 -2.70
H -4.87 1.59 1.61
C -0.34 0.72 -2.42
C -2.44 1.13 -1.14
H 4.38 -0.18 3.40
H 1.68 0.62 0.18
C 2.80 -1.46 3.32
H -2.85 0.28 -0.59
O 0.48 -2.13 1.79
SMILES: C=C[C@H]1C[C@H]2[C@H](CCS1)CC[C@](F)(OC)C[C@@H]2B(O)OC(N)=O

48
C15H25BFNO4S
C 1.40 0.51 -2.71
H -0.71 -2.23 -2.36
C 0.83 -0.88 -2.93
H 0.51 -0.38 1.24
H -1.59 -2.65 -0.06
B 1.02 2.12 0.81
S -1.12 -1.77 2.75
H 1.76 3.80 1.33
H -2.07 0.25 -0.22
O 1.59 3.30 0.51
H -0.42 -3.87 1.89
H -1.45 1.12 1.16
H -4.94 -0.96 1.92
C -4.46 -0.22 2.55
H -0.15 -3.56 -0.42
H 2.32 1.83 -1.38
C -0.01 -0.19 0.31
H 2.47 -0.58 -5.06
C -0.51 -2.67 0.10
C 0.15 -1.45 -0.54
O 1.52 3.61 3.17
C -0.20 -2.85 1.58
H -0.18 1.60 -0.90
C 1.03 2.50 3.21
H -5.09 0.37 3.19
H 1.22 -1.67 -0.56
C -1.46 0.14 0.69
C 2.46 0.49 -4.85
C 0.60 1.09 -0.32
O 2.55 0.75 -3.45
H 0.31 0.92 4.28
H -1.12 -0.55 -2.07
F 0.42 1.42 -3.14
H 1.56 0.94 -5.27
O 0.76 1.74 2.13
H 0.84 2.29 5.22
H 2.49 0.15 -0.91
C -2.21 -0.82 1.64
N 0.65 1.86 4.33
H 3.33 0.95 -5.29
H -2.68 0.70 3.16
C 1.78 0.89 -1.28
C -0.30 -1.28 -2.00
C -3.14 -0.05 2.52
H 0.87 -2.67 1.76
H 1.65 -1.59 -2.83
H -2.80 -1.54 1.07
H 0.48 -0.92 -3.97
SMILES: C=C[C@H]1C[C@H]2[C@@H](CCS1)CC[C@](F)(OC)C[C@@H]2B(O)OC(N)=O